Geometry, calculated (gas phase, Å, at the energy minimum)

CC(C)c1cccc(C#Cc2ccc3ccccc3c2C(N)=O)c1, C22H19NO:

Rotational constants (GHz): 0.572, 0.101, 0.089

43
CC(C)c1cccc(C#Cc2ccc3ccccc3c2C(N)=O)c1
H -5.346 0.982 1.925
C -2.766 -0.308 0.001
C -3.941 -2.821 0.042
N 1.064 1.266 -1.469
C 2.863 -2.063 0.755
H 0.399 1.992 -1.670
C 2.664 0.254 0.042
H 7.959 0.678 0.361
H -3.588 2.126 -1.208
H 4.159 2.480 -0.449
H -2.286 0.662 -0.002
C -1.966 -1.448 0.125
H -4.012 1.966 1.328
H 4.823 -2.785 1.149
H 0.854 0.336 -1.784
C 0.651 -1.140 0.276
H -4.406 -3.797 0.057
C -5.015 1.606 1.097
C 6.110 1.704 -0.091
H -5.802 -1.775 -0.169
H 6.849 -1.456 0.911
O 1.902 2.507 0.224
H -5.676 2.471 1.029
C -2.563 -2.714 0.147
C 2.065 -0.959 0.344
H -5.271 2.568 -1.471
C 6.269 -0.594 0.608
C -4.727 -1.680 -0.087
C -5.015 0.826 -0.217
C 4.743 1.617 -0.170
C 4.219 -1.943 0.841
C -4.152 -0.410 -0.108
H -1.943 -3.594 0.244
H 2.370 -2.993 0.996
C 6.883 0.592 0.302
H 6.599 2.638 -0.328
C 1.836 1.444 -0.363
C -0.548 -1.308 0.217
C 4.079 0.400 0.138
C -4.588 1.724 -1.376
H -4.580 1.179 -2.318
C 4.861 -0.718 0.532
H -6.035 0.486 -0.411

CC(C)(C)O[C@@H]1C[C@@H](C(C)(C)CN)CCN1, C13H28N2O:

Rotational constants (GHz): 0.829, 0.331, 0.279

44
CC(C)(C)O[C@@H]1C[C@@H](C(C)(C)CN)CCN1
H -0.763 -1.314 -2.753
C 1.662 1.715 1.977
C -0.867 0.662 -2.240
N 0.611 1.148 2.813
C -1.737 -3.315 -1.232
H -0.862 -3.455 -1.867
H -2.168 -4.299 -1.048
C 1.126 -0.112 -0.316
H -1.803 0.610 -1.670
C -1.377 -2.653 0.093
H 2.423 0.946 1.833
H 0.567 -3.624 0.265
H 0.723 -2.063 -1.130
H 1.402 -0.515 0.658
H -0.079 1.850 3.046
H 2.144 2.512 2.547
C 0.444 1.253 -0.196
H 0.934 1.815 -2.227
O -0.904 -1.313 -0.094
H -3.074 -3.455 1.158
C 2.547 2.696 -0.112
C 0.044 1.700 -1.603
C 0.410 3.545 0.833
H 0.120 0.410 2.324
H 2.341 3.190 -1.061
H -1.111 0.947 -3.263
H -2.373 -1.999 1.884
H -0.540 3.298 1.311
H -0.476 2.658 -1.579
H -0.487 1.097 0.359
C -0.341 -3.479 0.849
H -3.353 -1.868 0.419
H -0.079 -2.979 1.780
H 0.942 4.251 1.473
C -2.625 -2.485 0.943
H -0.744 -4.464 1.084
H 0.186 4.057 -0.102
H 3.184 1.833 -0.309
H 3.116 3.393 0.506
N -0.185 -0.630 -2.285
H -2.472 -2.714 -1.768
C 0.201 -1.116 -0.985
C 1.259 2.293 0.604
H 2.034 -0.029 -0.917

CC(C)(C)O[C@@H]1C[C@H](C(C)(C)CN)CCN1, C13H28N2O:

Rotational constants (GHz): 0.891, 0.282, 0.247

44
CC(C)(C)O[C@@H]1C[C@H](C(C)(C)CN)CCN1
H -2.042 -0.840 2.926
N -2.543 1.673 -1.446
C -0.602 0.665 -2.643
H -0.912 -0.556 -4.400
H 2.011 -0.294 -2.026
O 0.240 -1.431 1.750
C -0.269 -0.544 -3.517
C 1.291 -0.543 3.785
H -3.509 1.533 -1.185
H 0.004 -1.426 -0.775
H 3.524 0.644 -0.320
H 0.343 0.616 1.435
H -1.077 0.641 2.994
H 0.722 1.965 -3.786
H -1.375 -0.275 4.466
H -2.353 -0.344 -1.889
H -0.421 -1.482 -2.983
H -0.294 -2.551 4.803
C 1.724 0.636 -1.526
H 0.761 -3.203 3.537
H -0.033 1.622 -0.830
C 0.070 -1.203 3.160
H -0.980 -3.076 3.256
C -1.182 -0.366 3.397
C 2.445 0.708 -0.183
H -1.248 -0.375 -0.101
C -0.189 -0.436 -0.349
C 0.598 -0.334 0.950
H 1.474 0.445 3.365
H -2.630 0.633 -3.320
H -0.954 1.996 -4.316
C -0.123 -2.598 3.728
H 2.300 -1.243 0.399
H -2.501 2.571 -1.910
H -0.472 2.833 -2.832
H 2.239 1.675 0.285
C -2.109 0.612 -2.354
H 2.056 1.462 -2.158
H 0.763 -0.511 -3.864
C -0.309 1.940 -3.437
H 2.180 -1.147 3.616
C 0.208 0.674 -1.323
N 2.041 -0.330 0.761
H 1.131 -0.435 4.858

c1ccc(O[C@@H]2CCSCCC[C@@H]2C[C@H]2CCCN2)nc1, C17H26N2OS:

Rotational constants (GHz): 0.316, 0.225, 0.146

47
c1ccc(O[C@@H]2CCSCCC[C@@H]2C[C@H]2CCCN2)nc1
H 1.814 -1.928 1.191
H 2.724 2.364 -0.543
H 3.882 3.573 1.317
C 1.301 -2.088 0.243
C 2.366 1.089 3.014
H 3.622 2.697 3.657
H -3.392 1.978 -0.754
H -2.462 3.460 1.379
H 2.225 0.678 4.005
H -2.515 -0.368 0.684
C 0.017 -1.044 -2.506
C 1.889 0.904 0.797
C -2.632 2.460 1.778
H -0.934 1.234 -1.341
H -0.080 -0.663 0.967
H -0.012 -4.519 -2.844
H -2.653 2.538 2.864
C -0.259 -2.402 -3.143
H 0.214 -2.444 -4.125
C -0.591 -0.881 -1.099
H -2.253 0.195 -1.867
H -4.334 1.118 1.857
H -1.134 0.892 2.083
C 3.143 2.212 2.821
H -0.399 -0.275 -3.159
C 0.439 -0.842 0.026
C -1.513 0.344 -1.076
C 0.211 -3.589 -2.319
S 1.987 -3.705 -2.021
H -4.707 2.634 1.037
H 0.643 -2.945 0.395
C 2.358 -2.386 -0.821
C 3.286 2.694 1.516
C -3.931 1.889 1.196
H -0.314 -3.643 -1.365
H -1.223 -1.750 -0.883
H -0.721 2.022 0.811
H -1.338 -2.508 -3.299
C 2.655 2.037 0.483
H 3.258 -2.762 -0.336
H 1.089 -0.859 -2.484
N 1.741 0.431 2.021
O 1.275 0.301 -0.240
C -1.551 1.485 1.271
C -2.272 0.595 0.221
H 2.639 -1.474 -1.342
N -3.558 1.250 -0.064

COC(=O)[C@@H]1[C@@H](S)[C@@H](F)SCN1C(N)=O, C7H11FN2O3S2:

Rotational constants (GHz): 0.597, 0.440, 0.341

26
COC(=O)[C@@H]1[C@@H](S)[C@@H](F)SCN1C(N)=O
C 1.739 0.969 0.770
H -0.151 -3.066 1.704
H -1.823 2.504 -2.592
H -0.263 1.396 2.500
H 1.833 0.827 2.795
N 2.149 1.390 2.020
O -2.187 0.452 -0.969
C -1.017 0.387 -1.262
C -0.457 0.556 1.841
O -0.477 0.945 -2.338
S -0.530 -2.892 -1.139
H 3.142 1.556 2.030
S -0.207 -0.982 2.818
H -0.813 2.046 -3.992
H 0.928 -0.468 -0.978
C -0.545 -1.618 0.148
C 0.028 -0.299 -0.395
H 0.802 -2.934 -1.269
H -2.196 1.027 -3.498
H -1.603 -1.483 0.377
F 1.525 -2.109 1.174
C -1.398 1.680 -3.157
C 0.158 -2.064 1.418
H -1.490 0.600 1.506
O 2.456 0.981 -0.207
N 0.399 0.600 0.693

COC(=O)[C@@H]1[C@H](S)[C@@H](F)SCN1C(N)=O, C7H11FN2O3S2:

Rotational constants (GHz): 0.647, 0.443, 0.355

26
COC(=O)[C@@H]1[C@H](S)[C@@H](F)SCN1C(N)=O
H -1.577 -3.014 0.720
H 0.157 0.210 -4.356
C -0.691 -2.389 0.806
H 0.017 1.768 -3.493
C 0.696 0.612 -1.222
H -2.324 -0.106 1.168
O -0.562 1.433 2.910
F 0.414 -3.164 0.444
H 1.692 -1.275 2.008
C -0.761 -1.236 -0.194
H -0.825 3.209 1.304
H 1.329 -0.981 -0.104
C 0.807 -0.709 2.289
C 0.460 -0.313 -0.040
O 0.261 0.054 -2.350
N -0.429 2.398 0.864
S -2.361 -0.401 -0.140
C 0.533 0.813 -3.539
H 1.601 0.982 -3.638
H 0.952 -0.235 3.252
C -0.184 1.395 1.753
N 0.558 0.297 1.281
H -0.720 -1.686 -1.185
S -0.578 -1.874 2.515
O 1.291 1.660 -1.186
H 0.244 2.553 0.132